# Bond lengths and angles, computed (isolated molecules, atoms numbered as in the SMILES, hydrogens last)

## CC(=O)C/C=C\C=C/B(O)O

bond,length (Å)
C1-C2,1.506
C2=O3,1.210
C2-C4,1.523
C4-C5,1.502
C5=C6,1.345
C6-C7,1.452
C7=C8,1.351
C8-B9,1.559
B9-O10,1.370
B9-O11,1.363

angle,value (degrees)
C1-C2-O3,122.5
C1-C2-C4,116.2
O3-C2-C4,121.3
C2-C4-C5,109.1
C4-C5-C6,127.1
C5-C6-C7,124.9
C6-C7-C8,125.9
C7-C8-B9,128.5
C8-B9-O10,121.1
C8-B9-O11,122.1
O10-B9-O11,116.8

## CC(=O)C/C=C\C=C\B(O)O

bond,length (Å)
C1-C2,1.504
C2=O3,1.212
C2-C4,1.521
C4-C5,1.510
C5=C6,1.344
C6-C7,1.451
C7=C8,1.346
C8-B9,1.558
B9-O10,1.366
B9-O11,1.362

angle,value (degrees)
C1-C2-O3,122.2
C1-C2-C4,116.4
O3-C2-C4,121.3
C2-C4-C5,110.9
C4-C5-C6,123.9
C5-C6-C7,124.2
C6-C7-C8,124.7
C7-C8-B9,122.6
C8-B9-O10,123.7
C8-B9-O11,118.4
O10-B9-O11,117.9

## NC(=O)[C@]1(S(=O)(=O)Nc2cccnn2)CCOCN1

bond,length (Å)
N1-C2,1.345
C2=O3,1.219
C2-C4,1.540
C4-S5,1.826
S5=O6,1.429
S5=O7,1.422
S5-N8,1.640
N8-C9,1.410
C9:C10,1.399
C10:C11,1.373
C11:C12,1.396
C12:N13,1.326
N13:N14,1.332
C4-C15,1.530
C15-C16,1.521
C16-O17,1.418
O17-C18,1.408
C18-N19,1.453
N19-C4,1.460
N14:C9,1.327

angle,value (degrees)
N1-C2-O3,124.9
N1-C2-C4,115.3
O3-C2-C4,119.8
C2-C4-S5,103.6
C2-C4-C15,111.3
C2-C4-N19,112.4
S5-C4-C15,110.2
S5-C4-N19,105.4
C15-C4-N19,113.2
C4-S5-O6,107.0
C4-S5-O7,107.6
C4-S5-N8,104.9
O6-S5-O7,121.2
O6-S5-N8,108.0

## CC(=O)CC(=O)SCCN

bond,length (Å)
C1-C2,1.501
C2=O3,1.208
C2-C4,1.531
C4-C5,1.510
C5=O6,1.208
C5-S7,1.768
S7-C8,1.802
C8-C9,1.519
C9-N10,1.458

angle,value (degrees)
C1-C2-O3,123.2
C1-C2-C4,116.9
O3-C2-C4,119.9
C2-C4-C5,111.9
C4-C5-O6,123.6
C4-C5-S7,112.2
O6-C5-S7,124.2
C5-S7-C8,100.2
S7-C8-C9,113.5
C8-C9-N10,111.0